Calculated acidities (isolated molecules, 298.15 K, ±2 kJ/mol)

C=CC(OCC=CCO)OC(C)=O

ion formed: atom, deprotonation enthalpy (kJ/mol)
- C=CC(OCC=CCO)OC([CH2-])=O: C, 1506.5
- C=CC(OCC=CC[O-])OC(C)=O: O, 1516.3

COCNS(=O)(=O)c1cccc(C2CC2)c1

- COC[N-]S(=O)(=O)c1cccc(C2CC2)c1: N, 1421.8